# Calculated electron affinities of radicals (gas phase, 298.15 K, ±0.5 kcal/mol)

{"radical": "[C]#Cc1ccc(Cc2ccccc2)cc1", "anion": "[C-]#Cc1ccc(Cc2ccccc2)cc1", "electron_affinity_kcal_per_mol": 73.5}
{"radical": "[C]#Cc1ccc(OOC)cc1", "anion": "[C-]#Cc1ccc(OOC)cc1", "electron_affinity_kcal_per_mol": 73.5}
{"radical": "C=Cc1ccc(C([NH])=O)cc1", "anion": "C=Cc1ccc(C([NH-])=O)cc1", "electron_affinity_kcal_per_mol": 71.6}
{"radical": "C=Cc1ccc(C[O])cc1", "anion": "C=Cc1ccc(C[O-])cc1", "electron_affinity_kcal_per_mol": 51.4}
{"radical": "CC#Cc1ccc(C([O])=O)cc1", "anion": "CC#Cc1ccc(C(=O)[O-])cc1", "electron_affinity_kcal_per_mol": 84.7}